Calculated geometry and vibrations (gas phase, Å, at the energy minimum):

**O=C([C@H]1Cc2ccccc2C[C@@H](C(F)F)C1)[C@@]1(B(O)O)CCCS1, C17H21BF2O3S**

45
O=C([C@H]1Cc2ccccc2C[C@@H](C(F)F)C1)[C@@]1(B(O)O)CCCS1 C17H21BF2O3S
H 1.509 4.293 0.584
H -0.804 -1.959 -1.216
H -4.282 -0.384 2.545
H 0.480 -3.666 2.032
H -1.118 4.017 0.312
H -3.227 -1.958 4.148
C 0.473 1.895 -1.892
H 0.166 -3.486 0.313
O 1.050 -0.253 -2.788
C -0.954 -1.042 -0.641
C 0.666 0.388 -1.822
H 0.812 2.771 1.169
C 0.959 3.401 0.292
C 1.574 -1.277 -0.221
H 2.886 -3.599 0.591
F 2.775 -3.364 2.562
C -2.777 -1.777 3.182
H -1.581 2.597 -1.814
H -1.638 -0.422 -1.225
O 0.121 3.794 -3.518
H -3.230 0.008 0.345
H -1.089 1.697 -0.382
H 0.263 4.102 -4.416
C 2.760 -2.799 1.323
C 1.493 -1.996 1.124
H -1.141 -3.120 3.527
C 0.282 -2.933 1.251
C -1.600 -2.431 2.831
O 1.144 1.874 -4.404
C -2.770 -0.676 1.049
C -1.591 -1.326 0.689
H 2.497 -0.698 -0.257
B 0.599 2.527 -3.354
S 1.952 2.515 -0.945
C -0.997 -2.217 1.593
H 0.349 0.405 0.295
H 1.626 -2.014 -1.027
C 0.411 -0.330 -0.509
C -0.757 2.425 -1.122
C -3.366 -0.895 2.286
H 1.467 -1.265 1.938
F 3.854 -1.996 1.254
H 1.322 0.956 -4.148
C -0.355 3.709 -0.404
H -0.211 4.507 -1.130

Vibrational wavenumbers, cm⁻¹: 22, 28, 36, 56, 63, 71, 89, 115, 116, 131, 146, 155, 183, 194, 227, 252, 261, 299, 304, 327, 348, 356, 376, 398, 409, 453, 462, 475, 501, 508, 525, 526, 550, 569, 585, 613, 615, 668, 698, 714, 742, 757, 764, 788, 804, 829, 857, 860, 870, 887, 894, 909, 920, 938, 952, 964, 999, 1002, 1021, 1033, 1038, 1056, 1071, 1082, 1092, 1101, 1106, 1118, 1128, 1136, 1147, 1166, 1176, 1177, 1182, 1216, 1218, 1242, 1248, 1270, 1277, 1282, 1292, 1305, 1326, 1339, 1341, 1348, 1362, 1370, 1374, 1387, 1392, 1403, 1421, 1442, 1443, 1482, 1486, 1491, 1494, 1496, 1506, 1510, 1532, 1630, 1654, 1714, 3018, 3031, 3034, 3043, 3055, 3056, 3063, 3066, 3077, 3077, 3098, 3100, 3105, 3120, 3133, 3165, 3173, 3191, 3206, 3653, 3853
Zero-point energy: 9.956 eV
Entropy at 298.15 K (vibrations below 60 cm^-1 counted as 60): 649.7 J/(mol K)
Rotational constants (GHz): 0.302, 0.150, 0.121

**O=C(OCC1CC1)c1cccc(CO)c1, C12H14O3**

29
O=C(OCC1CC1)c1cccc(CO)c1 C12H14O3
O -1.689 0.128 0.762
H 0.124 -0.864 3.290
H 3.637 1.670 -1.920
H -1.082 -0.320 -3.950
H 3.856 -0.385 -3.056
C -0.430 0.555 0.583
H -1.643 0.854 2.701
C -2.166 0.095 2.123
H -3.220 0.352 2.049
C 0.856 0.465 -3.481
H -1.865 -0.276 -1.597
C -1.977 -1.258 2.729
C 1.713 0.928 -2.480
C 3.102 1.390 -2.831
H -0.316 -2.635 3.240
C -0.021 0.514 -0.847
O 0.290 0.938 1.474
H 1.910 1.292 -0.367
H -1.839 -0.417 4.778
H 3.059 2.268 -3.474
C -0.425 0.033 -3.168
C -0.651 -1.613 3.337
O 3.828 0.422 -3.574
C -1.833 -1.344 4.224
C 1.268 0.945 -1.165
H 1.206 0.441 -4.504
H -2.525 -2.056 2.248
H -2.298 -2.177 4.726
C -0.870 0.056 -1.849

Vibrational wavenumbers, cm⁻¹: 23, 31, 39, 70, 84, 136, 148, 176, 243, 252, 293, 312, 331, 370, 410, 431, 469, 493, 554, 620, 683, 709, 763, 782, 794, 820, 832, 853, 883, 935, 937, 953, 956, 986, 1007, 1010, 1018, 1041, 1056, 1071, 1087, 1113, 1132, 1138, 1185, 1204, 1206, 1217, 1226, 1236, 1314, 1316, 1320, 1344, 1372, 1388, 1420, 1443, 1478, 1481, 1498, 1514, 1521, 1523, 1635, 1659, 1770, 3031, 3077, 3097, 3134, 3148, 3156, 3173, 3184, 3191, 3200, 3223, 3236, 3252, 3833
Zero-point energy: 6.525 eV
Entropy at 298.15 K (vibrations below 60 cm^-1 counted as 60): 503.1 J/(mol K)
Rotational constants (GHz): 1.498, 0.254, 0.234

**C#Cc1ccc([C@H]2CO2)o1, C8H6O2**

16
C#Cc1ccc([C@H]2CO2)o1 C8H6O2
H -2.291 1.484 -1.317
C -2.317 1.829 -0.292
C -0.756 -1.130 -0.242
O -2.801 0.872 0.652
H -1.724 -1.556 -0.438
C -0.523 0.102 0.277
H -1.091 1.776 1.536
H 0.753 -2.696 -0.835
C 0.527 -1.720 -0.443
C 4.061 -0.844 0.053
C 1.443 -0.802 -0.027
H 5.122 -0.864 0.082
H -2.651 2.845 -0.124
O 0.808 0.325 0.420
C 2.855 -0.818 0.021
C -1.416 1.197 0.679

Vibrational wavenumbers, cm⁻¹: 47, 115, 123, 176, 202, 360, 409, 443, 532, 595, 605, 653, 670, 690, 696, 812, 870, 872, 894, 974, 978, 1030, 1037, 1099, 1159, 1173, 1227, 1237, 1248, 1273, 1369, 1448, 1525, 1575, 1644, 2173, 3116, 3151, 3218, 3267, 3279, 3464
Zero-point energy: 3.188 eV
Entropy at 298.15 K (vibrations below 60 cm^-1 counted as 60): 386.0 J/(mol K)
Rotational constants (GHz): 4.656, 0.720, 0.649

**O=S(=O)(N[C@]12CNC[C@H]1CCN2)c1cccnc1, C11H16N4O2S**

34
O=S(=O)(N[C@]12CNC[C@H]1CCN2)c1cccnc1 C11H16N4O2S
C 1.436 0.394 1.633
C -2.495 -0.279 -0.057
C -3.512 0.591 1.901
C 1.797 1.008 -1.559
C -2.574 -0.255 1.327
H 1.766 0.655 -2.603
H 0.933 0.448 2.598
H 4.149 -0.784 -0.179
H -0.043 -0.570 -2.434
C 0.955 0.071 -0.679
H -1.917 -0.879 1.914
O -2.003 -1.871 -2.031
H 1.425 2.031 -1.530
H 0.253 1.636 0.451
C 1.911 -1.014 1.298
O -0.821 -2.223 0.126
N 3.117 0.885 -0.965
C 3.301 -0.561 -0.825
S -1.358 -1.349 -0.868
H 1.682 -2.005 -0.623
H -5.043 2.041 1.490
N -4.239 1.345 -0.267
N -0.209 -0.344 -1.463
N 0.480 0.657 0.559
H 3.467 -1.049 -1.795
H -3.300 0.493 -1.894
C 1.968 -1.033 -0.232
H 1.174 -1.739 1.636
H 2.872 -1.250 1.753
C -3.344 0.522 -0.814
H -3.624 0.653 2.973
H 2.275 1.095 1.630
C -4.309 1.367 1.068
H 3.833 1.308 -1.540

Vibrational wavenumbers, cm⁻¹: 21, 39, 46, 82, 121, 134, 182, 216, 223, 260, 273, 310, 320, 361, 395, 405, 415, 436, 459, 487, 532, 570, 581, 608, 630, 645, 714, 728, 752, 773, 814, 817, 859, 896, 913, 920, 952, 955, 978, 983, 999, 1009, 1017, 1041, 1053, 1066, 1097, 1102, 1123, 1129, 1137, 1142, 1158, 1180, 1198, 1211, 1219, 1224, 1252, 1267, 1277, 1295, 1305, 1341, 1353, 1356, 1375, 1381, 1404, 1428, 1444, 1450, 1463, 1492, 1504, 1506, 1525, 1529, 1622, 1624, 2928, 2962, 3027, 3072, 3081, 3090, 3093, 3119, 3131, 3178, 3190, 3206, 3223, 3545, 3548, 3578
Zero-point energy: 7.630 eV
Entropy at 298.15 K (vibrations below 60 cm^-1 counted as 60): 518.8 J/(mol K)
Rotational constants (GHz): 0.754, 0.280, 0.260

**CCO[C@H]1CCCc2c(SC)coc21, C11H16O2S**

30
CCO[C@H]1CCCc2c(SC)coc21 C11H16O2S
H -2.795 -0.306 3.639
H -2.271 1.254 2.998
H 3.592 0.426 0.641
C -1.519 -0.762 -1.551
C -0.855 -0.334 2.722
S 2.978 1.235 -2.358
C 0.826 -0.156 -1.060
H -2.187 -1.078 -2.353
H -0.181 -2.336 1.238
H 2.213 3.326 -1.430
C 2.649 0.183 0.186
H -2.272 -2.297 -0.222
H 0.006 0.325 2.587
H 2.523 3.402 -3.178
C -0.195 -0.273 -2.143
H -2.007 0.060 -1.025
C -1.313 -1.912 -0.565
O -1.401 -0.697 1.465
C 2.141 0.430 -1.051
C -1.939 0.354 3.513
C -0.520 -1.468 0.660
H -1.567 0.636 4.497
H -0.334 0.682 -2.651
C 2.088 2.808 -2.377
H 1.032 2.652 -2.581
O 1.766 -0.513 0.947
H -0.504 -1.235 3.240
H 0.167 -0.973 -2.902
H -0.776 -2.729 -1.053
C 0.656 -0.701 0.167

Vibrational wavenumbers, cm⁻¹: 38, 53, 65, 73, 97, 138, 161, 164, 190, 215, 251, 272, 312, 350, 375, 410, 457, 492, 532, 587, 633, 680, 697, 727, 786, 798, 825, 848, 878, 907, 914, 974, 977, 993, 1017, 1033, 1086, 1104, 1128, 1137, 1157, 1166, 1188, 1196, 1202, 1244, 1269, 1281, 1310, 1318, 1352, 1353, 1374, 1385, 1396, 1406, 1442, 1446, 1473, 1480, 1487, 1490, 1492, 1500, 1508, 1534, 1551, 1666, 2991, 2998, 3027, 3043, 3047, 3050, 3050, 3050, 3074, 3099, 3106, 3130, 3136, 3144, 3149, 3283
Zero-point energy: 6.907 eV
Entropy at 298.15 K (vibrations below 60 cm^-1 counted as 60): 507.5 J/(mol K)
Rotational constants (GHz): 1.026, 0.371, 0.325